## Isomers (computed, isolated molecules, 298.15 K)

### C9H13N3 (±0.02 eV)

| isomer | enthalpy above the lowest of these (eV) |
| --- | --- |
| NCc1ncc2c(n1)CCCC2 | 0.000 |
| N=C(CCN)c1ccc(N)cc1 | 0.415 |
| c1ncc2c(n1)CCCNCC2 | 0.582 |
| CN(C)c1cnc2c(n1)CCC2 | 0.608 |
| C=C(C)c1nccc(N(C)C)n1 | 0.785 |
| C=CCc1ccnc(N(C)C)n1 | 0.928 |
| CN(C)c1nccc(C2CC2)n1 | 1.137 |
| CN(C)c1ncc(C2CC2)cn1 | 1.314 |
| CN(C)c1cnc(C2CC2)cn1 | 1.567 |
| C=Cc1cnnc(C(C)(C)C)n1 | 1.667 |
| c1cc(NCC2CCC2)cnn1 | 2.272 |
| CN(C)[N@]1C[C@H]1c1ccncc1 | 2.686 |

### C11H14 (±0.009 eV)

| isomer | enthalpy above the lowest of these (eV) |
| --- | --- |
| C/C=C(/C)c1ccc(C)cc1 | 0.000 |
| C/C=C(\C)c1ccc(C)cc1 | 0.006 |

### C7H12O3 (±0.02 eV)

| isomer | enthalpy above the lowest of these (eV) |
| --- | --- |
| CC(=O)O/C=C\CCCO | 0.000 |
| COC(=O)CCOC1CC1 | 0.834 |
| O=CCCO[C@H]1CCOC1 | 0.850 |
| COCC(=O)[C@H](O)C1CC1 | 1.284 |
| C=C[C@H](OC)O/C=C/OC | 2.278 |